# Calculated reaction enthalpies from bond strengths (isolated molecules, 298.15 K, bond dissociation enthalpies in kcal/mol, machine-learned potential, ±0.5 kcal/mol)

CON1CCC(Br)C1 + S → CS + ON1CCC(Br)C1: ΔH -4.1 kcal/mol
  broken: C-O in CON1CCC(Br)C1 53.1, S-H in S 90.9
  formed: C-S in CS 74.4, O-H in ON1CCC(Br)C1 73.7

CNC(=O)CC(=O)O + Cl → O=C(O)CC(=O)NCCl + [H][H]: ΔH 14.8 kcal/mol
  broken: C-H in CNC(=O)CC(=O)O 94.7, Cl-H in Cl 103.0
  formed: C-Cl in O=C(O)CC(=O)NCCl 78.8, H-H in [H][H] 104.1